**Electron affinities of radicals, calculated (gas phase, 298.15 K, ±0.5 kcal/mol)**

radical,anion,electron affinity (kcal/mol)
[NH]Cc1ccc(-c2ccccc2)cn1,[NH-]Cc1ccc(-c2ccccc2)cn1,26.1
[NH]Cc1ccc(C(=O)O)cn1,[NH-]Cc1ccc(C(=O)O)cn1,30.6
[NH]Cc1ccc(-c2ccccc2)nc1,[NH-]Cc1ccc(-c2ccccc2)nc1,30.8
[NH]Cc1ccc(C(N)=O)cn1,[NH-]Cc1ccc(C(N)=O)cn1,31.5
[NH]Cc1ccc(Br)nc1,[NH-]Cc1ccc(Br)nc1,34.3
[NH]C(=O)c1ccc(CN)nc1,[NH-]C(=O)c1ccc(CN)nc1,76.1
[NH]C(=O)c1ccc([N+](=O)[O-])nc1,[NH-]C(=O)c1ccc([N+](=O)[O-])nc1,86.9
NCc1ccc(C([O])=O)cn1,NCc1ccc(C(=O)[O-])cn1,89.4